# Computed bond strengths of O=C(O)C(F)C(=O)O (gas phase, 298.15 K, from a machine-learned potential, ±1.9 kJ/mol)

bond	radicals formed	bond dissociation enthalpy (kJ/mol)
O-H	[O]C(=O)C(F)C(=O)O + [H]	466.5
C-O	O=[C]C(F)C(=O)O + [OH]	449.1
C-F	O=C(O)[CH]C(=O)O + [F]	403.8
C-H	O=C(O)[C](F)C(=O)O + [H]	363.5
C-C	O=[C]O + O=C(O)[CH]F	328.6